**Calculated conformers (isolated molecules, atoms numbered as in the SMILES, hydrogens last, ±0.1 kcal/mol)**

N#C[C@@H]1[C@@H](O)[C@H](CCO)CCN1/C=N/c1sncc1C=O

| conformer | shape | ΔE (kcal/mol) |
| --- | --- | --- |
| 1 | C3-C4-O5-H24 -154°; C4-C6-C7-C8 -53°; C6-C7-C8-O9 74°; C7-C8-O9-H30 -127°; C11-N12-C13-N14 18°; hydrogen bond O5-H···O9 2.18 Å; hydrogen bond O9-H···O21 2.10 Å | 0.00 |
| 2 | C3-C4-O5-H24 -158°; C4-C6-C7-C8 -48°; C6-C7-C8-O9 78°; C7-C8-O9-H30 -180°; C11-N12-C13-N14 -14°; hydrogen bond O5-H···O9 2.01 Å | 4.17 |
| 3 | C3-C4-O5-H24 -65°; C4-C6-C7-C8 -61°; C6-C7-C8-O9 65°; C7-C8-O9-H30 44°; C11-N12-C13-N14 -13° | 5.70 |
| 4 | C3-C4-O5-H24 -70°; C4-C6-C7-C8 92°; C6-C7-C8-O9 63°; C7-C8-O9-H30 -175°; C11-N12-C13-N14 -6° | 6.39 |
| 5 | C3-C4-O5-H24 -64°; C4-C6-C7-C8 -56°; C6-C7-C8-O9 -173°; C7-C8-O9-H30 -63°; C11-N12-C13-N14 -153° | 7.11 |

N#C[C@@H]1[C@@H](O)[C@H](CCO)CCN1/C=N\c1sncc1C=O

| conformer | shape | ΔE (kcal/mol) |
| --- | --- | --- |
| 1 | C3-C4-O5-H24 72°; C4-C6-C7-C8 162°; C6-C7-C8-O9 67°; C7-C8-O9-H30 71°; C11-N12-C13-N14 8°; hydrogen bond O5-H···O21 1.96 Å | 0.00 |
| 2 | C3-C4-O5-H24 72°; C4-C6-C7-C8 62°; C6-C7-C8-O9 176°; C7-C8-O9-H30 69°; C11-N12-C13-N14 7°; hydrogen bond O5-H···O21 1.94 Å | 0.18 |
| 3 | C3-C4-O5-H24 -162°; C4-C6-C7-C8 -52°; C6-C7-C8-O9 75°; C7-C8-O9-H30 179°; C11-N12-C13-N14 -177°; hydrogen bond O5-H···O9 1.95 Å | 0.26 |
| 4 | C3-C4-O5-H24 -69°; C4-C6-C7-C8 -65°; C6-C7-C8-O9 64°; C7-C8-O9-H30 57°; C11-N12-C13-N14 6° | 3.43 |
| 5 | C3-C4-O5-H24 73°; C4-C6-C7-C8 153°; C6-C7-C8-O9 61°; C7-C8-O9-H30 176°; C11-N12-C13-N14 -162° | 3.80 |